## Computed reaction enthalpies from bond strengths (isolated molecules, 298.15 K, bond dissociation enthalpies in kJ/mol, from a machine-learned potential, ±2 kJ/mol)

COC(=O)C1COC(N)C1 + C (methane) → COC(=O)C1COC(C)C1 + N (ammonia); broken C-N in COC(=O)C1COC(N)C1 374, C-H in C (methane) 438; formed C-C in COC(=O)C1COC(C)C1 365, N-H in N (ammonia) 449; ΔH 812 - 814 = -2 kJ/mol

COC1CN1 + ClCl (chlorine) → COC1(Cl)CN1 + Cl (hydrogen chloride); broken C-H in COC1CN1 428, Cl-Cl in ClCl (chlorine) 242; formed C-Cl in COC1(Cl)CN1 373, H-Cl in Cl (hydrogen chloride) 431; ΔH 670 - 804 = -134 kJ/mol

CCc1c(C)cccc1C(C)(C)C + Br (hydrogen bromide) → CBr (bromomethane) + CCc1c(C)cccc1C(C)C; broken C-C in CCc1c(C)cccc1C(C)(C)C 315, Br-H in Br (hydrogen bromide) 365; formed C-Br in CBr (bromomethane) 294, C-H in CCc1c(C)cccc1C(C)C 385; ΔH 680 - 679 = 1 kJ/mol

C#CCC#CCO + CCl (chloromethane) → C#CCC#CC + OCCl; broken C-C in C#CCC#CCO 501, C-Cl in CCl (chloromethane) 350; formed C-C in C#CCC#CC 527, C-Cl in OCCl 348; ΔH 851 - 875 = -24 kJ/mol

C=CC=CC=CF + Cl (hydrogen chloride) → C=CCl (vinyl chloride) + C=CC=CF; broken C-C in C=CC=CC=CF 492, Cl-H in Cl (hydrogen chloride) 431; formed C-Cl in C=CCl (vinyl chloride) 396, C-H in C=CC=CF 468; ΔH 923 - 864 = 59 kJ/mol